# Calculated bond dissociation enthalpies (isolated molecules, 298.15 K, from a machine-learned potential, ±0.5 kcal/mol)

## C=C(C)CN=C(C)OC

| bond | radicals formed | bond dissociation enthalpy (kcal/mol) |
| --- | --- | --- |
| C-N | [CH2]C(=C)C + COC(C)=[N] | 67.0 |
| C-O | C=C(C)CN=C(C)[O] + methyl radical, [CH3] | 72.2 |
| C-H | C=C(C)[CH]N=C(C)OC + hydrogen atom, [H] | 78.6 |
| C-C | C=[C]C + [CH2]N=C(C)OC | 87.7 |
| C-H | [CH2]C(=C)CN=C(C)OC + hydrogen atom, [H] | 89.4 |
| C-C | C=C(C)CN=[C]OC + methyl radical, [CH3] | 95.1 |
| C-H | [CH2]C(=NCC(=C)C)OC + hydrogen atom, [H] | 95.9 |
| C-O | C=C(C)CN=[C]C + methoxy radical, C[O] | 96.4 |
| C-H | [CH2]OC(C)=NCC(=C)C + hydrogen atom, [H] | 98.9 |
| C-C | C=[C]CN=C(C)OC + methyl radical, [CH3] | 100.0 |
| C-H | [CH]=C(C)CN=C(C)OC + hydrogen atom, [H] | 112.2 |

## C=CCC(=NCF)OC

| bond | radicals formed | bond dissociation enthalpy (kcal/mol) |
| --- | --- | --- |
| C-O | C=CCC([O])=NCF + methyl radical, [CH3] | 73.2 |
| C-C | allyl radical, [CH2]C=C + CO[C]=NCF | 80.1 |
| C-H | C=C[CH]C(=NCF)OC + hydrogen atom, [H] | 83.7 |
| C-N | C=CCC(=[N])OC + [CH2]F | 84.4 |
| C-H | C=CCC(=N[CH]F)OC + hydrogen atom, [H] | 87.8 |
| C-C | vinyl radical, [CH]=C + [CH2]C(=NCF)OC | 93.8 |
| C-O | C=CC[C]=NCF + methoxy radical, C[O] | 97.8 |
| C-H | [CH2]OC(CC=C)=NCF + hydrogen atom, [H] | 99.1 |
| C-F | [CH2]N=C(CC=C)OC + fluorine atom, [F] | 104.0 |
| C-H | C=[C]CC(=NCF)OC + hydrogen atom, [H] | 108.2 |
| C-H | [CH]=CCC(=NCF)OC + hydrogen atom, [H] | 111.4 |

## C=CCCC(=NC)OC

| bond | radicals formed | bond dissociation enthalpy (kcal/mol) |
| --- | --- | --- |
| C-C | allyl radical, [CH2]C=C + [CH2]C(=NC)OC | 67.8 |
| C-O | C=CCCC([O])=NC + methyl radical, [CH3] | 71.6 |
| C-N | C=CCCC(=[N])OC + methyl radical, [CH3] | 78.4 |
| C-H | C=C[CH]CC(=NC)OC + hydrogen atom, [H] | 85.6 |
| C-H | [CH2]N=C(CCC=C)OC + hydrogen atom, [H] | 89.2 |
| C-H | C=CC[CH]C(=NC)OC + hydrogen atom, [H] | 92.5 |
| C-C | [CH2]CC=C + CN=[C]OC | 93.5 |
| C-O | C=CCC[C]=NC + methoxy radical, C[O] | 94.8 |
| C-H | [CH2]OC(CCC=C)=NC + hydrogen atom, [H] | 98.8 |
| C-C | vinyl radical, [CH]=C + [CH2]CC(=NC)OC | 100.9 |
| C-H | C=[C]CCC(=NC)OC + hydrogen atom, [H] | 107.8 |
| C-H | [CH]=CCCC(=NC)OC + hydrogen atom, [H] | 111.1 |

## CC#CCN=C(C)OC

| bond | radicals formed | bond dissociation enthalpy (kcal/mol) |
| --- | --- | --- |
| C-N | [CH2]C#CC + COC(C)=[N] | 66.8 |
| C-O | CC#CCN=C(C)[O] + methyl radical, [CH3] | 72.8 |
| C-H | CC#C[CH]N=C(C)OC + hydrogen atom, [H] | 79.8 |
| C-H | [CH2]C#CCN=C(C)OC + hydrogen atom, [H] | 90.8 |
| C-C | CC#CCN=[C]OC + methyl radical, [CH3] | 95.7 |
| C-H | [CH2]C(=NCC#CC)OC + hydrogen atom, [H] | 95.9 |
| C-O | C[C]=NCC#CC + methoxy radical, C[O] | 96.9 |
| C-H | [CH2]OC(C)=NCC#CC + hydrogen atom, [H] | 99.1 |
| C-C | [C]#CC + [CH2]N=C(C)OC | 111.5 |
| C-C | methyl radical, [CH3] + [C]#CCN=C(C)OC | 125.1 |

## CCCN=C(C)OC

| bond | radicals formed | bond dissociation enthalpy (kcal/mol) |
| --- | --- | --- |
| C-O | CCCN=C(C)[O] + methyl radical, [CH3] | 71.5 |
| C-C | ethyl radical, [CH2]C + [CH2]N=C(C)OC | 78.3 |
| C-N | [CH2]CC + COC(C)=[N] | 80.2 |
| C-H | CC[CH]N=C(C)OC + hydrogen atom, [H] | 88.0 |
| C-C | methyl radical, [CH3] + [CH2]CN=C(C)OC | 90.4 |
| C-C | CCCN=[C]OC + methyl radical, [CH3] | 94.6 |
| C-H | [CH2]C(=NCCC)OC + hydrogen atom, [H] | 95.4 |
| C-O | C[C]=NCCC + methoxy radical, C[O] | 95.7 |
| C-H | [CH2]OC(C)=NCCC + hydrogen atom, [H] | 99.0 |
| C-H | C[CH]CN=C(C)OC + hydrogen atom, [H] | 99.6 |
| C-H | [CH2]CCN=C(C)OC + hydrogen atom, [H] | 101.5 |

## CCN=C(C)OC

| bond | radicals formed | bond dissociation enthalpy (kcal/mol) |
| --- | --- | --- |
| C-O | CCN=C(C)[O] + methyl radical, [CH3] | 71.8 |
| C-C | methyl radical, [CH3] + [CH2]N=C(C)OC | 78.9 |
| C-N | ethyl radical, [CH2]C + COC(C)=[N] | 79.6 |
| C-H | C[CH]N=C(C)OC + hydrogen atom, [H] | 87.2 |
| C-C | CCN=[C]OC + methyl radical, [CH3] | 94.5 |
| C-H | [CH2]C(=NCC)OC + hydrogen atom, [H] | 95.4 |
| C-O | C[C]=NCC + methoxy radical, C[O] | 95.6 |
| C-H | [CH2]OC(C)=NCC + hydrogen atom, [H] | 98.9 |
| C-H | [CH2]CN=C(C)OC + hydrogen atom, [H] | 102.2 |

## CCN=C(CC#N)OC

| bond | radicals formed | bond dissociation enthalpy (kcal/mol) |
| --- | --- | --- |
| C-O | CCN=C([O])CC#N + methyl radical, [CH3] | 72.6 |
| C-C | methyl radical, [CH3] + [CH2]N=C(CC#N)OC | 79.7 |
| C-N | ethyl radical, [CH2]C + COC(=[N])CC#N | 81.6 |
| C-C | CCN=[C]OC + [CH2]C#N | 84.6 |
| C-H | C[CH]N=C(CC#N)OC + hydrogen atom, [H] | 87.4 |
| C-H | CCN=C([CH]C#N)OC + hydrogen atom, [H] | 88.9 |
| C-O | CCN=[C]CC#N + methoxy radical, C[O] | 96.5 |
| C-H | [CH2]OC(CC#N)=NCC + hydrogen atom, [H] | 99.5 |
| C-H | [CH2]CN=C(CC#N)OC + hydrogen atom, [H] | 102.4 |
| C-C | [CH2]C(=NCC)OC + [C]#N | 111.6 |

## CN=C(CC(F)F)OC

| bond | radicals formed | bond dissociation enthalpy (kcal/mol) |
| --- | --- | --- |
| C-O | CN=C([O])CC(F)F + methyl radical, [CH3] | 71.7 |
| C-N | methyl radical, [CH3] + COC(=[N])CC(F)F | 79.8 |
| C-C | [CH2]C(=NC)OC + F[CH]F | 87.9 |
| C-H | [CH2]N=C(CC(F)F)OC + hydrogen atom, [H] | 89.7 |
| C-C | CN=[C]OC + [CH2]C(F)F | 94.7 |
| C-H | CN=C([CH]C(F)F)OC + hydrogen atom, [H] | 95.3 |
| C-O | CN=[C]CC(F)F + methoxy radical, C[O] | 95.5 |
| C-H | [CH2]OC(CC(F)F)=NC + hydrogen atom, [H] | 99.2 |
| C-H | CN=C(C[C](F)F)OC + hydrogen atom, [H] | 102.5 |
| C-F | CN=C(C[CH]F)OC + fluorine atom, [F] | 121.3 |